# Bonds broken and formed (computed, isolated molecules, 298.15 K, bond dissociation enthalpies in kJ/mol, ±1.8 kJ/mol)

NC=CCF + S (hydrogen sulfide) → NC(S)=CCF + [H][H] (hydrogen): ΔH 46.8 kJ/mol
  broken: C-H in NC=CCF 451.7, S-H in S (hydrogen sulfide) 380.5
  formed: C-S in NC(S)=CCF 350.0, H-H in [H][H] (hydrogen) 435.4